**Bond strengths of NNc1ccccc1S (computed, gas phase, 298.15 K, ±2 kJ/mol)**

{"bond": "C-H", "radicals_formed": "NNc1cc[c]cc1S + hydrogen atom, [H]", "bond_dissociation_enthalpy_kj_per_mol": 476}
{"bond": "C-H", "radicals_formed": "NNc1ccc[c]c1S + hydrogen atom, [H]", "bond_dissociation_enthalpy_kj_per_mol": 474}
{"bond": "C-H", "radicals_formed": "NNc1c[c]ccc1S + hydrogen atom, [H]", "bond_dissociation_enthalpy_kj_per_mol": 471}
{"bond": "C-H", "radicals_formed": "NNc1[c]cccc1S + hydrogen atom, [H]", "bond_dissociation_enthalpy_kj_per_mol": 470}
{"bond": "C-S", "radicals_formed": "NNc1[c]cccc1 + sulfanyl radical, [SH]", "bond_dissociation_enthalpy_kj_per_mol": 374}
{"bond": "C-N", "radicals_formed": "[NH]N + Sc1[c]cccc1", "bond_dissociation_enthalpy_kj_per_mol": 360}
{"bond": "N-H", "radicals_formed": "[NH]Nc1ccccc1S + hydrogen atom, [H]", "bond_dissociation_enthalpy_kj_per_mol": 335}
{"bond": "S-H", "radicals_formed": "NNc1ccccc1[S] + hydrogen atom, [H]", "bond_dissociation_enthalpy_kj_per_mol": 318}
{"bond": "N-H", "radicals_formed": "N[N]c1ccccc1S + hydrogen atom, [H]", "bond_dissociation_enthalpy_kj_per_mol": 315}
{"bond": "N-N", "radicals_formed": "amino radical, [NH2] + [NH]c1ccccc1S", "bond_dissociation_enthalpy_kj_per_mol": 215}